Reaction thermochemistry (calculated, gas phase, 298.15 K, from a machine-learned potential, ±0.03 eV):

reaction: heat of reaction (eV) | Gibbs energy of reaction (eV)
- CCC1CCC(O)(C#N)C(C(N)=O)C1 = CCC1CCC(=O)C(C(N)=O)C1 + hydrogen cyanide, C#N: 0.639 | 0.135
- CCC1CCC(=O)C(Cl)(C(N)=O)C1 + hydrogen chloride, Cl = CCC1CCC(=O)C(C(N)=O)C1 + chlorine, ClCl: 1.150 | 1.127
- CCC1CCC(O)(O)C(C)C1 = CCC1CCC(=O)C(C)C1 + water, O: 0.274 | -0.249
- CCC1CCC(=O)C(C)C1Cl + hydrogen chloride, Cl = CCC1CCC(=O)C(C)C1 + chlorine, ClCl: 1.341 | 1.297
- CCC1CCC(O)C(CC)C1 = CCC1CCC(=O)C(CC)C1 + hydrogen, [H][H]: 0.622 | 0.244
- CCC1CC(Cl)(CC)CCC1=O + hydrogen chloride, Cl = CCC1CCC(=O)C(CC)C1 + chlorine, ClCl: 1.464 | 1.410
- CCC1CCC(=O)C(C=O)C1 + hydrogen, [H][H] = CCC1CCC(=O)C(CO)C1: -0.902 | -0.500
- CCC1CCC(O)(OC)C(CO)C1 = CCC1CCC(=O)C(CO)C1 + methanol, CO: 0.383 | -0.205
- CCC1CCC(=NC)C(Cc2ccccc2)C1 + water, O = CCC1CCC(=O)C(Cc2ccccc2)C1 + methylamine, CN: -0.029 | -0.098
- CCC1CCC(O)(O)C(Cc2ccccc2)C1 = CCC1CCC(=O)C(Cc2ccccc2)C1 + water, O: 0.289 | -0.243
- CCC1CCC(=NO)C(N(C)C)C1 + water, O = CCC1CCC(=O)C(N(C)C)C1 + hydroxylamine, NO: 0.507 | 0.436
- ethane, CC + CC1CCC(=O)C(N(C)C)C1 = CCC1CCC(=O)C(N(C)C)C1 + methane, C: -0.098 | -0.067